**Bonds broken and formed (calculated, isolated molecules, 298.15 K, bond dissociation enthalpies in kJ/mol, ±2 kJ/mol)**

CC(N)(O)CF + [H][H] -> CC(O)CF + N
Broken: C-N in CC(N)(O)CF 371.2, H-H in [H][H] 435.4
Formed: C-H in CC(O)CF 395.5, N-H in N 448.6
ΔH = 806.6 - 844.1 = -37.5 kJ/mol

NCc1cocc1Br + ClCl -> NCCl + Clc1cocc1Br
Broken: C-C in NCc1cocc1Br 439.3, Cl-Cl in ClCl 242.0
Formed: C-Cl in NCCl 342.8, C-Cl in Clc1cocc1Br 423.7
ΔH = 681.3 - 766.5 = -85.2 kJ/mol

NCCC(F)F + BrBr -> Br + NCC(Br)C(F)F
Broken: H-C in NCCC(F)F 427.5, Br-Br in BrBr 192.5
Formed: H-Br in Br 364.7, C-Br in NCC(Br)C(F)F 298.0
ΔH = 620.0 - 662.7 = -42.7 kJ/mol

COC(O)(CCF)OC + CCl -> C + COC(O)(CC(F)Cl)OC
Broken: H-C in COC(O)(CCF)OC 416.1, C-Cl in CCl 349.7
Formed: H-C in C 438.0, C-Cl in COC(O)(CC(F)Cl)OC 354.8
ΔH = 765.8 - 792.8 = -27.0 kJ/mol